Computed positions (Å), a relaxed molecule. Atoms in the order of the SMILES, hydrogens last

OCCC#CCF:

atom  x (Å)   y (Å)   z (Å)
O1    -0.630  -0.296  -2.257
C2    -0.629  -1.410  -1.391
C3    0.544   -1.380  -0.413
C4    0.478   -0.186  0.427
C5    0.361   0.832   1.062
C6    0.250   2.052   1.854
F7    -0.672  2.918   1.286
H8    -0.706  0.495   -1.717
H9    -0.547  -2.289  -2.025
H10   -1.567  -1.475  -0.832
H11   1.479   -1.385  -0.972
H12   0.519   -2.273  0.212
H13   1.206   2.570   1.902
H14   -0.088  1.827   2.864

Bonds of each atom but hydrogen, with their lengths:
O1: C2 1.411, H8 0.961
C2: O1 1.411, C3 1.528, H9 1.087, H10 1.094
C3: C2 1.528, C4 1.461, H11 1.089, H12 1.090
C4: C3 1.461, C5 1.206
C5: C4 1.206, C6 1.459
C6: C5 1.459, F7 1.387, H13 1.088, H14 1.089
F7: C6 1.387

Triple bond: C4#C5